**Calculated conformers of COC(=O)[C@@]1(Cl)C[C@@H](C)[C@@H]2C[C@H](C(F)(F)S)NC[C@H]21 (gas phase, atoms numbered as in the SMILES, hydrogens last, ±0.1 kcal/mol)**

| conformer | shape | energy above the lowest (kcal/mol) |
| --- | --- | --- |
| 1 | C1-O2-C3-O4 0°; O2-C3-C5-Cl6 38°; C11-C12-C13-F14 174°; C12-C13-S16-H33 -37°; C8 on C10 equatorial; C13 on C12 equatorial; C5 on C19 equatorial | 0.00 |
| 2 | C1-O2-C3-O4 0°; O2-C3-C5-Cl6 39°; C11-C12-C13-F14 52°; C12-C13-S16-H33 37°; C8 on C10 equatorial; C13 on C12 equatorial; C5 on C19 equatorial | 0.55 |
| 3 | C1-O2-C3-O4 0°; O2-C3-C5-Cl6 37°; C11-C12-C13-F14 58°; C12-C13-S16-H33 -162°; C8 on C10 equatorial; C13 on C12 equatorial; C5 on C19 equatorial | 1.16 |
| 4 | C1-O2-C3-O4 1°; O2-C3-C5-Cl6 -148°; C11-C12-C13-F14 60°; C12-C13-S16-H33 -37°; C8 on C10 equatorial; C13 on C12 equatorial; C5 on C19 equatorial | 1.53 |
| 5 | C1-O2-C3-O4 -2°; O2-C3-C5-Cl6 -54°; C11-C12-C13-F14 59°; C12-C13-S16-H33 -37°; C8 on C10 equatorial; C13 on C12 equatorial; C5 on C19 equatorial | 1.61 |